Torsional energies (computed, isolated molecules, the rest relaxed at each angle, atoms numbered as in the SMILES, hydrogens last, from a machine-learned potential, ±0.1 kcal/mol)

**C[C@@](O)(C#N)c1ccco1**

C1-C2-C6-C7 angle (degrees)	relative energy (kcal/mol)
-165	1.2
-150	0.4
-135	0.0
-120	0.1
-105	0.6
-90	1.5
-75	2.5
-60	2.6
-45	1.7
-30	0.8
-15	0.3
0	0.3
15	0.6
30	1.3
45	2.2
60	2.5
75	1.9
90	1.3
105	1.0
120	1.1
135	1.6
150	2.4
165	3.1
180	2.4

**N=CCCl**

N1-C2-C3-Cl4 angle (degrees)	relative energy (kcal/mol)
-165	2.4
-150	2.0
-135	1.7
-120	1.7
-105	2.1
-90	2.8
-75	3.4
-60	3.5
-45	2.6
-30	1.4
-15	0.4
0	0.0
15	0.4
30	1.4
45	2.6
60	3.5
75	3.4
90	2.8
105	2.1
120	1.7
135	1.7
150	2.0
165	2.4
180	2.7

**N#C/C=N/O**

C3-N4-O5-H7 angle (degrees)	relative energy (kcal/mol)
-165	0.5
-150	1.8
-135	3.7
-120	6.0
-105	8.0
-90	9.5
-75	10.2
-60	9.8
-45	8.8
-30	7.5
-15	6.4
0	6.0
15	6.4
30	7.5
45	8.8
60	9.8
75	10.2
90	9.5
105	8.0
120	6.0
135	3.7
150	1.8
165	0.5
180	0.0

**C1CC(N2CCCO2)C1**

C2-C3-N4-C5 angle (degrees)	relative energy (kcal/mol)
-165	0.2
-150	1.7
-135	3.7
-120	4.5
-105	3.9
-90	2.9
-75	2.1
-60	1.9
-45	1.3
-30	3.5
-15	6.2
0	7.4
15	6.2
30	3.5
45	1.3
60	1.9
75	2.1
90	2.9
105	3.9
120	4.5
135	3.7
150	1.7
165	0.2
180	0.0

**CSCc1ccc(F)cc1**

C1-S2-C3-C4 angle (degrees)	relative energy (kcal/mol)
-165	1.3
-150	2.1
-135	2.9
-120	3.3
-105	2.8
-90	1.6
-75	0.4
-60	0.0
-45	0.5
-30	1.6
-15	2.8
0	3.3
15	2.8
30	1.6
45	0.5
60	0.0
75	0.4
90	1.6
105	2.8
120	3.3
135	2.9
150	2.1
165	1.3
180	1.0